**Enthalpies of homolysis (computed, isolated molecules, 298.15 K, machine-learned potential, ±2 kJ/mol)**

CCC=CCS(C)(=O)=O

| bond | radicals formed | enthalpy of homolysis (kJ/mol) |
| --- | --- | --- |
| C-H | CCC=[C]CS(C)(=O)=O + [H] | 459.8 |
| C-H | CC[C]=CCS(C)(=O)=O + [H] | 453.9 |
| C-C | [CH]=CCC + [CH2]S(C)(=O)=O | 441.9 |
| C-H | [CH2]S(=O)(=O)CC=CCC + [H] | 437.6 |
| C-H | [CH2]CC=CCS(C)(=O)=O + [H] | 425.9 |
| C-C | [CH2]C + [CH]=CCS(C)(=O)=O | 424.1 |
| C-H | CCC=C[CH]S(C)(=O)=O + [H] | 365.9 |
| C-H | C[CH]C=CCS(C)(=O)=O + [H] | 353.8 |
| C-C | [CH3] + [CH2]C=CCS(C)(=O)=O | 313.9 |
| C-S | CCC=CC[S](=O)=O + [CH3] | 301.9 |
| C-S | [CH2]C=CCC + C[S](=O)=O | 245.6 |

CCC=CN[N+](=O)[O-]

| bond | radicals formed | enthalpy of homolysis (kJ/mol) |
| --- | --- | --- |
| C-H | CC[C]=CN[N+](=O)[O-] + [H] | 458.5 |
| C-H | CCC=[C]N[N+](=O)[O-] + [H] | 454.4 |
| C-N | [CH]=CCC + [NH][N+](=O)[O-] | 432.9 |
| C-C | [CH2]C + [CH]=CN[N+](=O)[O-] | 427.3 |
| C-H | [CH2]CC=CN[N+](=O)[O-] + [H] | 425.9 |
| N-H | CCC=C[N][N+](=O)[O-] + [H] | 358.8 |
| C-H | C[CH]C=CN[N+](=O)[O-] + [H] | 345.2 |
| C-C | [CH3] + [CH2]C=CN[N+](=O)[O-] | 303.9 |
| N-N | CCC=C[NH] + O=[N+][O-] | 139.8 |

CCCC=CBr

| bond | radicals formed | enthalpy of homolysis (kJ/mol) |
| --- | --- | --- |
| C-H | CCCC=[C]Br + [H] | 454.7 |
| C-H | CCC[C]=CBr + [H] | 442.6 |
| C-H | [CH2]CCC=CBr + [H] | 424.4 |
| C-C | [CH2]CC + [CH]=CBr | 420.6 |
| C-H | C[CH]CC=CBr + [H] | 414.1 |
| C-C | [CH3] + [CH2]CC=CBr | 376.9 |
| C-H | CC[CH]C=CBr + [H] | 357.7 |
| C-Br | [CH]=CCCC + [Br] | 339.3 |
| C-C | [CH2]C + [CH2]C=CBr | 307.3 |

CCCC=CC(=O)OC

| bond | radicals formed | enthalpy of homolysis (kJ/mol) |
| --- | --- | --- |
| C-H | CCCC=[C]C(=O)OC + [H] | 472.0 |
| C-H | CCC[C]=CC(=O)OC + [H] | 454.1 |
| C-C | [CH]=CCCC + CO[C]=O | 446.3 |
| C-C | [CH2]CC + [CH]=CC(=O)OC | 431.5 |
| C-H | [CH2]CCC=CC(=O)OC + [H] | 424.5 |
| C-O | CCCC=C[C]=O + C[O] | 416.3 |
| C-H | C[CH]CC=CC(=O)OC + [H] | 414.6 |
| C-H | [CH2]OC(=O)C=CCCC + [H] | 413.8 |
| C-C | [CH3] + [CH2]CC=CC(=O)OC | 376.7 |
| C-O | CCCC=CC([O])=O + [CH3] | 365.8 |
| C-H | CC[CH]C=CC(=O)OC + [H] | 349.2 |
| C-C | [CH2]C + [CH2]C=CC(=O)OC | 303.9 |